**Computed effects of one substituent (gas phase, 298.15 K, machine-learned potential, ±0.03 eV)**

Bond dissociation enthalpy:

{"substituent": "cyano", "molecule": "CC(=O)Oc1ccc2cccc(C#N)c2c1", "product": "CC(=O)Oc1ccc2[c]ccc(C#N)c2c1 + [H]", "bond_dissociation_enthalpy_ev": 4.920}
{"substituent": "ethynyl", "molecule": "C#Cc1cccc2ccc(OC(C)=O)cc12", "product": "C#Cc1cc[c]c2ccc(OC(C)=O)cc12 + [H]", "bond_dissociation_enthalpy_ev": 4.915}
{"substituent": "tert-butyl", "molecule": "CC(=O)Oc1ccc2cccc(C(C)(C)C)c2c1", "product": "CC(=O)Oc1ccc2[c]ccc(C(C)(C)C)c2c1 + [H]", "bond_dissociation_enthalpy_ev": 4.912}
{"substituent": "cyclopropyl", "molecule": "CC(=O)Oc1ccc2cccc(C3CC3)c2c1", "product": "CC(=O)Oc1ccc2[c]ccc(C3CC3)c2c1 + [H]", "bond_dissociation_enthalpy_ev": 4.913}
{"substituent": "nitro", "molecule": "CC(=O)Oc1ccc2cccc([N+](=O)[O-])c2c1", "product": "CC(=O)Oc1ccc2[c]ccc([N+](=O)[O-])c2c1 + [H]", "bond_dissociation_enthalpy_ev": 4.927}
{"substituent": "isopropyl", "molecule": "CC(=O)Oc1ccc2cccc(C(C)C)c2c1", "product": "CC(=O)Oc1ccc2[c]ccc(C(C)C)c2c1 + [H]", "bond_dissociation_enthalpy_ev": 4.912}
{"substituent": "vinyl", "molecule": "C=Cc1cccc2ccc(OC(C)=O)cc12", "product": "C=Cc1cc[c]c2ccc(OC(C)=O)cc12 + [H]", "bond_dissociation_enthalpy_ev": 4.916}
{"substituent": "carboxy", "molecule": "CC(=O)Oc1ccc2cccc(C(=O)O)c2c1", "product": "CC(=O)Oc1ccc2[c]ccc(C(=O)O)c2c1 + [H]", "bond_dissociation_enthalpy_ev": 4.904}
{"substituent": "hydroxy", "molecule": "CC(=O)Oc1ccc2cccc(O)c2c1", "product": "CC(=O)Oc1ccc2[c]ccc(O)c2c1 + [H]", "bond_dissociation_enthalpy_ev": 4.946}
{"substituent": "carbamoyl", "molecule": "CC(=O)Oc1ccc2cccc(C(N)=O)c2c1", "product": "CC(=O)Oc1ccc2[c]ccc(C(N)=O)c2c1 + [H]", "bond_dissociation_enthalpy_ev": 4.909}
{"substituent": "hydroxymethyl", "molecule": "CC(=O)Oc1ccc2cccc(CO)c2c1", "product": "CC(=O)Oc1ccc2[c]ccc(CO)c2c1 + [H]", "bond_dissociation_enthalpy_ev": 4.909}
{"substituent": "methoxycarbonyl", "molecule": "COC(=O)c1cccc2ccc(OC(C)=O)cc12", "product": "COC(=O)c1cc[c]c2ccc(OC(C)=O)cc12 + [H]", "bond_dissociation_enthalpy_ev": 4.904}
{"substituent": "methylthio", "molecule": "CSc1cccc2ccc(OC(C)=O)cc12", "product": "CSc1cc[c]c2ccc(OC(C)=O)cc12 + [H]", "bond_dissociation_enthalpy_ev": 4.909}
{"substituent": "bromo", "molecule": "CC(=O)Oc1ccc2cccc(Br)c2c1", "product": "CC(=O)Oc1ccc2[c]ccc(Br)c2c1 + [H]", "bond_dissociation_enthalpy_ev": 4.930}
{"substituent": "acetamido", "molecule": "CC(=O)Nc1cccc2ccc(OC(C)=O)cc12", "product": "CC(=O)Nc1cc[c]c2ccc(OC(C)=O)cc12 + [H]", "bond_dissociation_enthalpy_ev": 4.932}
{"substituent": "acetyl", "molecule": "CC(=O)Oc1ccc2cccc(C(C)=O)c2c1", "product": "CC(=O)Oc1ccc2[c]ccc(C(C)=O)c2c1 + [H]", "bond_dissociation_enthalpy_ev": 4.904}
{"substituent": "amino", "molecule": "CC(=O)Oc1ccc2cccc(N)c2c1", "product": "CC(=O)Oc1ccc2[c]ccc(N)c2c1 + [H]", "bond_dissociation_enthalpy_ev": 4.942}
{"substituent": "aminomethyl", "molecule": "CC(=O)Oc1ccc2cccc(CN)c2c1", "product": "CC(=O)Oc1ccc2[c]ccc(CN)c2c1 + [H]", "bond_dissociation_enthalpy_ev": 4.911}
{"substituent": "trifluoromethyl", "molecule": "CC(=O)Oc1ccc2cccc(C(F)(F)F)c2c1", "product": "CC(=O)Oc1ccc2[c]ccc(C(F)(F)F)c2c1 + [H]", "bond_dissociation_enthalpy_ev": 4.917}
{"substituent": "dimethylamino", "molecule": "CC(=O)Oc1ccc2cccc(N(C)C)c2c1", "product": "CC(=O)Oc1ccc2[c]ccc(N(C)C)c2c1 + [H]", "bond_dissociation_enthalpy_ev": 4.928}

Proton affinity:

{"substituent": "methyl", "molecule": "CCNS(=O)(=O)CC1CC1", "product": "CCNS(=O)(=[OH+])CC1CC1", "proton_affinity_ev": 8.636}
{"substituent": "chloro", "molecule": "O=S(=O)(CC1CC1)NCCl", "product": "O=S(=[OH+])(CC1CC1)NCCl", "proton_affinity_ev": 8.330}
{"substituent": "methylthio", "molecule": "CSCNS(=O)(=O)CC1CC1", "product": "CSCNS(=O)(=[OH+])CC1CC1", "proton_affinity_ev": 8.668}
{"substituent": "phenyl", "molecule": "O=S(=O)(CC1CC1)NCc1ccccc1", "product": "O=S(=[OH+])(CC1CC1)NCc1ccccc1", "proton_affinity_ev": 8.819}
{"substituent": "ethyl", "molecule": "CCCNS(=O)(=O)CC1CC1", "product": "CCCNS(=O)(=[OH+])CC1CC1", "proton_affinity_ev": 8.687}
{"substituent": "bromo", "molecule": "O=S(=O)(CC1CC1)NCBr", "product": "O=S(=[OH+])(CC1CC1)NCBr", "proton_affinity_ev": 8.381}
{"substituent": "vinyl", "molecule": "C=CCNS(=O)(=O)CC1CC1", "product": "C=CCNS(=O)(=[OH+])CC1CC1", "proton_affinity_ev": 8.635}
{"substituent": "trifluoromethyl", "molecule": "O=S(=O)(CC1CC1)NCC(F)(F)F", "product": "O=S(=[OH+])(CC1CC1)NCC(F)(F)F", "proton_affinity_ev": 8.362}
{"substituent": "mercapto", "molecule": "O=S(=O)(CC1CC1)NCS", "product": "O=S(=[OH+])(CC1CC1)NCS", "proton_affinity_ev": 8.535}
{"substituent": "H", "molecule": "CNS(=O)(=O)CC1CC1", "product": "CNS(=O)(=[OH+])CC1CC1", "proton_affinity_ev": 8.562}
{"substituent": "formyl", "molecule": "O=CCNS(=O)(=O)CC1CC1", "product": "O=CCNS(=O)(=[OH+])CC1CC1", "proton_affinity_ev": 8.782}
{"substituent": "nitro", "molecule": "O=[N+]([O-])CNS(=O)(=O)CC1CC1", "product": "O=[N+]([O-])CNS(=O)(=[OH+])CC1CC1", "proton_affinity_ev": 8.367}
{"substituent": "hydroxy", "molecule": "O=S(=O)(CC1CC1)NCO", "product": "O=S(=[OH+])(CC1CC1)NCO", "proton_affinity_ev": 8.520}
{"substituent": "fluoro", "molecule": "O=S(=O)(CC1CC1)NCF", "product": "O=S(=[OH+])(CC1CC1)NCF", "proton_affinity_ev": 8.266}
{"substituent": "methoxy", "molecule": "COCNS(=O)(=O)CC1CC1", "product": "COCNS(=O)(=[OH+])CC1CC1", "proton_affinity_ev": 8.766}
{"substituent": "cyclopropyl", "molecule": "O=S(=O)(CC1CC1)NCC1CC1", "product": "O=S(=[OH+])(CC1CC1)NCC1CC1", "proton_affinity_ev": 8.685}
{"substituent": "acetyl", "molecule": "CC(=O)CNS(=O)(=O)CC1CC1", "product": "CC(=O)CNS(=O)(=[OH+])CC1CC1", "proton_affinity_ev": 8.989}
{"substituent": "tert-butyl", "molecule": "CC(C)(C)CNS(=O)(=O)CC1CC1", "product": "CC(C)(C)CNS(=O)(=[OH+])CC1CC1", "proton_affinity_ev": 8.703}
{"substituent": "carboxy", "molecule": "O=C(O)CNS(=O)(=O)CC1CC1", "product": "O=C(O)CNS(=O)(=[OH+])CC1CC1", "proton_affinity_ev": 8.901}
{"substituent": "isopropyl", "molecule": "CC(C)CNS(=O)(=O)CC1CC1", "product": "CC(C)CNS(=O)(=[OH+])CC1CC1", "proton_affinity_ev": 8.670}

{"substituent": "ethyl", "molecule": "CCc1cccc(C(=O)NCS(C)(=O)=O)c1", "product": "CCc1cccc(C(=[OH+])NCS(C)(=O)=O)c1", "proton_affinity_ev": 9.290}
{"substituent": "methoxycarbonyl", "molecule": "COC(=O)c1cccc(C(=O)NCS(C)(=O)=O)c1", "product": "COC(=O)c1cccc(C(=[OH+])NCS(C)(=O)=O)c1", "proton_affinity_ev": 9.215}
{"substituent": "amino", "molecule": "CS(=O)(=O)CNC(=O)c1cccc(N)c1", "product": "CS(=O)(=O)CNC(=[OH+])c1cccc(N)c1", "proton_affinity_ev": 9.355}
{"substituent": "formyl", "molecule": "CS(=O)(=O)CNC(=O)c1cccc(C=O)c1", "product": "CS(=O)(=O)CNC(=[OH+])c1cccc(C=O)c1", "proton_affinity_ev": 9.110}
{"substituent": "methoxy", "molecule": "COc1cccc(C(=O)NCS(C)(=O)=O)c1", "product": "COc1cccc(C(=[OH+])NCS(C)(=O)=O)c1", "proton_affinity_ev": 9.194}
{"substituent": "mercapto", "molecule": "CS(=O)(=O)CNC(=O)c1cccc(S)c1", "product": "CS(=O)(=O)CNC(=[OH+])c1cccc(S)c1", "proton_affinity_ev": 9.241}
{"substituent": "carbamoyl", "molecule": "CS(=O)(=O)CNC(=O)c1cccc(C(N)=O)c1", "product": "CS(=O)(=O)CNC(=[OH+])c1cccc(C(N)=O)c1", "proton_affinity_ev": 9.283}
{"substituent": "vinyl", "molecule": "C=Cc1cccc(C(=O)NCS(C)(=O)=O)c1", "product": "C=Cc1cccc(C(=[OH+])NCS(C)(=O)=O)c1", "proton_affinity_ev": 9.303}
{"substituent": "acetoxy", "molecule": "CC(=O)Oc1cccc(C(=O)NCS(C)(=O)=O)c1", "product": "CC(=O)Oc1cccc(C(=[OH+])NCS(C)(=O)=O)c1", "proton_affinity_ev": 9.189}
{"substituent": "tert-butyl", "molecule": "CC(C)(C)c1cccc(C(=O)NCS(C)(=O)=O)c1", "product": "CC(C)(C)c1cccc(C(=[OH+])NCS(C)(=O)=O)c1", "proton_affinity_ev": 9.382}
{"substituent": "hydroxy", "molecule": "CS(=O)(=O)CNC(=O)c1cccc(O)c1", "product": "CS(=O)(=O)CNC(=[OH+])c1cccc(O)c1", "proton_affinity_ev": 9.283}
{"substituent": "acetyl", "molecule": "CC(=O)c1cccc(C(=O)NCS(C)(=O)=O)c1", "product": "CC(=O)c1cccc(C(=[OH+])NCS(C)(=O)=O)c1", "proton_affinity_ev": 9.263}
{"substituent": "ethynyl", "molecule": "C#Cc1cccc(C(=O)NCS(C)(=O)=O)c1", "product": "C#Cc1cccc(C(=[OH+])NCS(C)(=O)=O)c1", "proton_affinity_ev": 9.237}
{"substituent": "bromo", "molecule": "CS(=O)(=O)CNC(=O)c1cccc(Br)c1", "product": "CS(=O)(=O)CNC(=[OH+])c1cccc(Br)c1", "proton_affinity_ev": 9.160}
{"substituent": "methyl", "molecule": "Cc1cccc(C(=O)NCS(C)(=O)=O)c1", "product": "Cc1cccc(C(=[OH+])NCS(C)(=O)=O)c1", "proton_affinity_ev": 9.335}
{"substituent": "chloro", "molecule": "CS(=O)(=O)CNC(=O)c1cccc(Cl)c1", "product": "CS(=O)(=O)CNC(=[OH+])c1cccc(Cl)c1", "proton_affinity_ev": 8.997}
{"substituent": "nitro", "molecule": "CS(=O)(=O)CNC(=O)c1cccc([N+](=O)[O-])c1", "product": "CS(=O)(=O)CNC(=[OH+])c1cccc([N+](=O)[O-])c1", "proton_affinity_ev": 9.001}
{"substituent": "methylthio", "molecule": "CSc1cccc(C(=O)NCS(C)(=O)=O)c1", "product": "CSc1cccc(C(=[OH+])NCS(C)(=O)=O)c1", "proton_affinity_ev": 9.303}
{"substituent": "hydroxymethyl", "molecule": "CS(=O)(=O)CNC(=O)c1cccc(CO)c1", "product": "CS(=O)(=O)CNC(=[OH+])c1cccc(CO)c1", "proton_affinity_ev": 9.415}
{"substituent": "dimethylamino", "molecule": "CN(C)c1cccc(C(=O)NCS(C)(=O)=O)c1", "product": "CN(C)c1cccc(C(=[OH+])NCS(C)(=O)=O)c1", "proton_affinity_ev": 9.446}